Calculated conformers (isolated molecules, atoms numbered as in the SMILES, hydrogens last, ±0.004 eV):

C#C[C@@H]1CCC[C@H]1/C(=N/c1cncnc1O)SC

conformer: shape | ΔE (eV)
- 1: C6-C7-C8-N9 33°; C8-N9-C10-C11 103°; N14-C15-O16-H30 0°; C7-C8-S17-C18 10° | 0.000
- 2: C6-C7-C8-N9 100°; C8-N9-C10-C11 -99°; N14-C15-O16-H30 0°; C7-C8-S17-C18 -7° | 0.004
- 3: C6-C7-C8-N9 35°; C8-N9-C10-C11 -101°; N14-C15-O16-H30 0°; C7-C8-S17-C18 13° | 0.015
- 4: C6-C7-C8-N9 -128°; C8-N9-C10-C11 -68°; N14-C15-O16-H30 -2°; C7-C8-S17-C18 141° | 0.101

C#C[C@@H]1CCC[C@H]1/C(=N\c1cncnc1O)SC

- 1: C6-C7-C8-N9 -135°; C8-N9-C10-C11 -118°; N14-C15-O16-H30 -2°; C7-C8-S17-C18 175° | 0.000
- 2: C6-C7-C8-N9 -128°; C8-N9-C10-C11 114°; N14-C15-O16-H30 -6°; C7-C8-S17-C18 174° | 0.015
- 3: C6-C7-C8-N9 -135°; C8-N9-C10-C11 62°; N14-C15-O16-H30 179°; C7-C8-S17-C18 175°; hydrogen bond O16-H···N9 2.19 Å | 0.042
- 4: C6-C7-C8-N9 54°; C8-N9-C10-C11 -94°; N14-C15-O16-H30 -1°; C7-C8-S17-C18 -178° | 0.101
- 5: C6-C7-C8-N9 68°; C8-N9-C10-C11 94°; N14-C15-O16-H30 2°; C7-C8-S17-C18 176° | 0.123

NC[C@@H]1C[C@@H](c2ccccc2)OC1=O

- 1: H15-N1-C2-C3 -165°; N1-C2-C3-C4 62°; C4-C5-C6-C7 -66° | 0.000
- 2: H15-N1-C2-C3 178°; N1-C2-C3-C4 -172°; C4-C5-C6-C7 -69° | 0.029
- 3: H15-N1-C2-C3 -53°; N1-C2-C3-C4 -177°; C4-C5-C6-C7 -70° | 0.044
- 4: H15-N1-C2-C3 -70°; N1-C2-C3-C4 -63°; C4-C5-C6-C7 112° | 0.068
- 5: H15-N1-C2-C3 -60°; N1-C2-C3-C4 -65°; C4-C5-C6-C7 109° | 0.095